Calculated proton affinities (isolated molecules, 298.15 K, from a machine-learned potential, ±1.7 kJ/mol)

**COC(=O)C(O)S**

| ion formed | atom | proton affinity (kJ/mol) |
| --- | --- | --- |
| COC(=[OH+])C(O)S | O | 825 |
| COC(=O)C(O)[SH2+] | S | 774 |
| C[OH+]C(=O)C(O)S | O | 744 |

**COC(O)S**

| ion formed | atom | proton affinity (kJ/mol) |
| --- | --- | --- |
| C[OH+]C(O)S | O | 787 |

**C[Si](C)(C)C(O)S**

| ion formed | atom | proton affinity (kJ/mol) |
| --- | --- | --- |
| C[Si](C)(C)C(O)[SH2+] | S | 810 |

**N#CC(O)S**

| ion formed | atom | proton affinity (kJ/mol) |
| --- | --- | --- |
| [NH+]#CC(O)S | N | 765 |
| N#CC(O)[SH2+] | S | 712 |
| N#CC([OH2+])S | O | 698 |

**NC(=O)C(O)S**

| ion formed | atom | proton affinity (kJ/mol) |
| --- | --- | --- |
| NC(=[OH+])C(O)S | O | 864 |
| NC(=O)C(O)[SH2+] | S | 775 |

**NC(O)S**

| ion formed | atom | proton affinity (kJ/mol) |
| --- | --- | --- |
| [NH3+]C(O)S | N | 872 |